# Computed tautomers (isolated molecules, 298.15 K, from a machine-learned potential, ±0.4 kcal/mol)

| tautomer A | tautomer B | ΔH (A to B) (kcal/mol) | ΔG (A to B) (kcal/mol) |
| --- | --- | --- | --- |
| O=C(O)C(O)=CC(F)F | O=C(O)C(=O)CC(F)F | -3.7 | -3.7 |